## Calculated acidities of CCCNC(=O)C(N)SC (isolated molecules, 298.15 K, machine-learned potential, ±0.02 eV)

ion formed: atom; deprotonation enthalpy (eV)
CCC[N-]C(=O)C(N)SC: N; 15.304
CCCNC(=O)[C-](N)SC: C; 15.832